## Calculated conformers (gas phase, atoms numbered as in the SMILES, hydrogens last, machine-learned potential, ±0.4 kJ/mol)

### C=C/C=C\OCC(=C)SC

{"conformer": "1", "shape": "C1-C2-C3-C4 -179°; C3-C4-O5-C6 -167°; C4-O5-C6-C7 85°; O5-C6-C7-C8 94°; C6-C7-S9-C10 177°", "delta_e_kj_per_mol": 0.0}
{"conformer": "2", "shape": "C1-C2-C3-C4 -180°; C3-C4-O5-C6 168°; C4-O5-C6-C7 -79°; O5-C6-C7-C8 -1°; C6-C7-S9-C10 52°", "delta_e_kj_per_mol": 1.6}
{"conformer": "3", "shape": "C1-C2-C3-C4 179°; C3-C4-O5-C6 -162°; C4-O5-C6-C7 177°; O5-C6-C7-C8 124°; C6-C7-S9-C10 -30°", "delta_e_kj_per_mol": 4.3}
{"conformer": "4", "shape": "C1-C2-C3-C4 179°; C3-C4-O5-C6 -173°; C4-O5-C6-C7 169°; O5-C6-C7-C8 106°; C6-C7-S9-C10 39°", "delta_e_kj_per_mol": 5.1}
{"conformer": "5", "shape": "C1-C2-C3-C4 180°; C3-C4-O5-C6 178°; C4-O5-C6-C7 179°; O5-C6-C7-C8 8°; C6-C7-S9-C10 71°", "delta_e_kj_per_mol": 5.7}

### CC(=O)Nc1cccc(C(=O)NCC#N)c1

{"conformer": "1", "shape": "C1-C2-N4-C5 175°; C2-N4-C5-C6 -169°; C8-C9-C10-O11 -20°; C9-C10-N12-C13 -175°; C10-N12-C13-C14 86°", "delta_e_kj_per_mol": 0.0}
{"conformer": "2", "shape": "C1-C2-N4-C5 177°; C2-N4-C5-C6 3°; C8-C9-C10-O11 158°; C9-C10-N12-C13 -174°; C10-N12-C13-C14 85°", "delta_e_kj_per_mol": 1.8}
{"conformer": "3", "shape": "C1-C2-N4-C5 -178°; C2-N4-C5-C6 0°; C8-C9-C10-O11 160°; C9-C10-N12-C13 -176°; C10-N12-C13-C14 -176°", "delta_e_kj_per_mol": 2.6}
{"conformer": "4", "shape": "C1-C2-N4-C5 177°; C2-N4-C5-C6 4°; C8-C9-C10-O11 160°; C9-C10-N12-C13 -175°; C10-N12-C13-C14 -175°", "delta_e_kj_per_mol": 2.7}
{"conformer": "5", "shape": "C1-C2-N4-C5 179°; C2-N4-C5-C6 174°; C8-C9-C10-O11 17°; C9-C10-N12-C13 176°; C10-N12-C13-C14 178°", "delta_e_kj_per_mol": 2.7}

### COC(=O)C1=C[C@@H](C(=O)O)C1

{"conformer": "1", "shape": "C1-O2-C3-O4 0°; O2-C3-C5-C6 -2°; C6-C7-C8-O9 101°; C7-C8-O10-H17 178°", "delta_e_kj_per_mol": 0.0}
{"conformer": "2", "shape": "C1-O2-C3-O4 0°; O2-C3-C5-C6 179°; C6-C7-C8-O9 99°; C7-C8-O10-H17 178°", "delta_e_kj_per_mol": 0.5}

### O=C(Nc1ccccc1)[C@@H]1CO[C@@H]2CSO[C@H]21

{"conformer": "1", "shape": "O1-C2-N3-C4 0°; C2-N3-C4-C5 -1°; O1-C2-C10-C11 -16°", "delta_e_kj_per_mol": 0.0}
{"conformer": "2", "shape": "O1-C2-N3-C4 0°; C2-N3-C4-C5 177°; O1-C2-C10-C11 -123°", "delta_e_kj_per_mol": 16.8}
{"conformer": "3", "shape": "O1-C2-N3-C4 -173°; C2-N3-C4-C5 -127°; O1-C2-C10-C11 65°", "delta_e_kj_per_mol": 17.5}